## Isomers (calculated, isolated molecules, 298.15 K, from a machine-learned potential, ±1 kJ/mol)

### C17H15F

| isomer | relative enthalpy (kJ/mol) |
| --- | --- |
| Fc1ccc(-c2cccc(/C=C/C3CC3)c2)cc1 | 0.0 |
| Fc1ccc(-c2cccc(/C=C\C3CC3)c2)cc1 | 6.2 |

### C12H15NO2

| isomer | relative enthalpy (kJ/mol) |
| --- | --- |
| COc1ccc(/N=C/C=C/CCO)cc1 | 0.0 |
| COc1ccc(/N=C/C=C\CCO)cc1 | 2.5 |
| COc1ccc(/N=C\C=C\CCO)cc1 | 12.3 |
| COc1ccc(/N=C\C=C/CCO)cc1 | 20.2 |

### C5H10N2OSi

| isomer | relative enthalpy (kJ/mol) |
| --- | --- |
| CO/C(CC#N)=N/C[SiH3] | 0.0 |
| CO/C(CC#N)=N\C[SiH3] | 14.5 |